Conformers (calculated, gas phase, atoms numbered as in the SMILES, hydrogens last, machine-learned potential, ±0.004 eV)

COc1ccc([C@H]2CC[C@@H]([Si](C)(C)C)C2=O)cc1

conformer: shape | ΔE (eV)
- 1: C1-O2-C3-C4 179°; C5-C6-C7-C8 -177°; C9-C10-Si11-C12 -171° | 0.000
- 2: C1-O2-C3-C4 0°; C5-C6-C7-C8 -177°; C9-C10-Si11-C12 -50° | 0.001
- 3: C1-O2-C3-C4 179°; C5-C6-C7-C8 177°; C9-C10-Si11-C12 -56° | 0.030
- 4: C1-O2-C3-C4 0°; C5-C6-C7-C8 177°; C9-C10-Si11-C12 62° | 0.030
- 5: C1-O2-C3-C4 -179°; C5-C6-C7-C8 -2°; C9-C10-Si11-C12 -170° | 0.031

C[Si](C)(C)NC(N)=O

- 1: C1-Si2-N5-C6 -61°; Si2-N5-C6-N7 177°; N5-C6-N7-H19 167° | 0.000
- 2: C1-Si2-N5-C6 67°; Si2-N5-C6-N7 -23°; N5-C6-N7-H19 -169° | 0.087

OCC[C@H]1SCO[C@H]2CC[C@H]12

- 1: H12-O1-C2-C3 -173°; O1-C2-C3-C4 63°; C2-C3-C4-S5 68°; C3 on C4 equatorial; C9 on C8 equatorial; C10 on C11 equatorial | 0.000
- 2: H12-O1-C2-C3 -176°; O1-C2-C3-C4 -58°; C2-C3-C4-S5 -179°; C3 on C4 equatorial; C9 on C8 equatorial; C10 on C11 equatorial | 0.006
- 3: H12-O1-C2-C3 63°; O1-C2-C3-C4 -74°; C2-C3-C4-S5 71°; C3 on C4 equatorial; C9 on C8 equatorial; C10 on C11 equatorial | 0.014
- 4: H12-O1-C2-C3 175°; O1-C2-C3-C4 174°; C2-C3-C4-S5 64°; C3 on C4 equatorial; C9 on C8 equatorial; C10 on C11 equatorial | 0.036
- 5: H12-O1-C2-C3 69°; O1-C2-C3-C4 175°; C2-C3-C4-S5 66°; C3 on C4 equatorial; C9 on C8 equatorial; C10 on C11 equatorial | 0.042

OCC[C@H]1SCO[C@H]2CC[C@@H]12

- 1: H12-O1-C2-C3 -64°; O1-C2-C3-C4 -56°; C2-C3-C4-S5 175° | 0.000
- 2: H12-O1-C2-C3 69°; O1-C2-C3-C4 62°; C2-C3-C4-S5 67° | 0.017
- 3: H12-O1-C2-C3 175°; O1-C2-C3-C4 174°; C2-C3-C4-S5 61° | 0.021
- 4: H12-O1-C2-C3 69°; O1-C2-C3-C4 175°; C2-C3-C4-S5 63° | 0.027
- 5: H12-O1-C2-C3 176°; O1-C2-C3-C4 71°; C2-C3-C4-S5 165° | 0.033

OCC[C@H]1SCO[C@@H]2CC[C@@H]21

- 1: H12-O1-C2-C3 -86°; O1-C2-C3-C4 51°; C2-C3-C4-S5 48° | 0.000
- 2: H12-O1-C2-C3 60°; O1-C2-C3-C4 -76°; C2-C3-C4-S5 70° | 0.027
- 3: H12-O1-C2-C3 -64°; O1-C2-C3-C4 -58°; C2-C3-C4-S5 165° | 0.040
- 4: H12-O1-C2-C3 174°; O1-C2-C3-C4 173°; C2-C3-C4-S5 61° | 0.042
- 5: H12-O1-C2-C3 -172°; O1-C2-C3-C4 -64°; C2-C3-C4-S5 -58° | 0.045

CC(C)(CNC(=O)c1ncncn1)ONc1nccc(O)n1

- 1: C1-C2-C4-N5 178°; C2-C4-N5-C6 105°; C4-N5-C6-O7 2°; N5-C6-C8-N9 167°; C1-C2-O14-N15 -55°; hydrogen bond N5-H···N22 1.98 Å; hydrogen bond O21-H···N13 1.90 Å | 0.000
- 2: C1-C2-C4-N5 55°; C2-C4-N5-C6 90°; C4-N5-C6-O7 5°; N5-C6-C8-N9 0°; C1-C2-O14-N15 175°; hydrogen bond N15-H···O7 2.03 Å | 0.268
- 3: C1-C2-C4-N5 -65°; C2-C4-N5-C6 171°; C4-N5-C6-O7 156°; N5-C6-C8-N9 -117°; C1-C2-O14-N15 -175°; hydrogen bond N5-H···N22 1.87 Å; hydrogen bond O21-H···O7 1.83 Å | 0.299
- 4: C1-C2-C4-N5 55°; C2-C4-N5-C6 -130°; C4-N5-C6-O7 -2°; N5-C6-C8-N9 9°; C1-C2-O14-N15 36° | 0.337
- 5: C1-C2-C4-N5 -172°; C2-C4-N5-C6 -160°; C4-N5-C6-O7 1°; N5-C6-C8-N9 0°; C1-C2-O14-N15 60° | 0.413